# Calculated conformers (gas phase, atoms numbered as in the SMILES, hydrogens last, ±0.1 kcal/mol)

## NC(=O)OB(O)[C@H]1Cc2n[nH]cc2S1

| conformer | shape | energy above the lowest (kcal/mol) |
| --- | --- | --- |
| 1 | H15-N1-C2-O3 177°; N1-C2-O4-B5 178°; C2-O4-B5-O6 4°; O4-B5-O6-H17 -3°; O4-B5-C7-C8 -28°; hydrogen bond O6-H···O3 1.87 Å | 0.00 |
| 2 | H15-N1-C2-O3 -174°; N1-C2-O4-B5 -178°; C2-O4-B5-O6 -1°; O4-B5-O6-H17 0°; O4-B5-C7-C8 -176°; hydrogen bond O6-H···O3 1.83 Å | 0.13 |
| 3 | H15-N1-C2-O3 -6°; N1-C2-O4-B5 -179°; C2-O4-B5-O6 -4°; O4-B5-O6-H17 3°; O4-B5-C7-C8 167°; hydrogen bond O6-H···O3 1.84 Å | 0.46 |
| 4 | H15-N1-C2-O3 168°; N1-C2-O4-B5 -172°; C2-O4-B5-O6 -172°; O4-B5-O6-H17 178°; O4-B5-C7-C8 159° | 4.25 |
| 5 | H15-N1-C2-O3 168°; N1-C2-O4-B5 159°; C2-O4-B5-O6 174°; O4-B5-O6-H17 0°; O4-B5-C7-C8 -177° | 4.57 |

## C#CNC(=O)c1cc2c(cc1C(F)F)NCC2

| conformer | shape | energy above the lowest (kcal/mol) |
| --- | --- | --- |
| 1 | C2-N3-C4-O5 -162°; N3-C4-C6-C7 43°; C10-C11-C12-F13 0° | 0.00 |
| 2 | C2-N3-C4-O5 0°; N3-C4-C6-C7 39°; C10-C11-C12-F13 -113° | 0.20 |
| 3 | C2-N3-C4-O5 0°; N3-C4-C6-C7 -40°; C10-C11-C12-F13 -3° | 0.24 |
| 4 | C2-N3-C4-O5 158°; N3-C4-C6-C7 -38°; C10-C11-C12-F13 -75° | 0.75 |
| 5 | C2-N3-C4-O5 0°; N3-C4-C6-C7 37°; C10-C11-C12-F13 67° | 0.78 |